**Reaction enthalpies from bond strengths, calculated (gas phase, 298.15 K, bond dissociation enthalpies in kJ/mol, ±2 kJ/mol)**

COCOC(=O)C(O)S(C)(=O)=O + C → CC(O)S(C)(=O)=O + COCOC=O: ΔH 19.4 kJ/mol
  broken: C-C in COCOC(=O)C(O)S(C)(=O)=O 351.8, C-H in C 438.0
  formed: C-C in CC(O)S(C)(=O)=O 363.0, C-H in COCOC=O 407.4

CN(C)c1cscc1CO + OO → O + CN(C)c1cscc1C(O)O: ΔH -305.4 kJ/mol
  broken: H-C in CN(C)c1cscc1CO 344.6, O-O in OO 209.5
  formed: H-O in O 496.4, C-O in CN(C)c1cscc1C(O)O 363.1

COCOC(=O)C(O)[N+](=O)[O-] + F → COCF + O=C(O)C(O)[N+](=O)[O-]: ΔH 10.2 kJ/mol
  broken: C-O in COCOC(=O)C(O)[N+](=O)[O-] 399.9, F-H in F 570.3
  formed: C-F in COCF 485.1, O-H in O=C(O)C(O)[N+](=O)[O-] 474.9